**Conformers, calculated (isolated molecules, atoms numbered as in the SMILES, hydrogens last, ±0.1 kcal/mol)**

NCc1ccc2ccc(N)cc2n1

conformer  shape                                                   ΔE (kcal/mol)
1          H14-N1-C2-C3 48°; N1-C2-C3-C4 165°; C8-C9-N10-H22 29°   0.00
2          H14-N1-C2-C3 71°; N1-C2-C3-C4 39°; C8-C9-N10-H22 -161°  0.58
3          H14-N1-C2-C3 176°; N1-C2-C3-C4 61°; C8-C9-N10-H22 -30°  2.85

CC[C@@H]1[C@@H]2N[C@H](C)S[C@@H]2C[C@H]1C(C)=O

conformer  shape                                     ΔE (kcal/mol)
1          C1-C2-C3-C4 -60°; C10-C11-C12-C13 -84°    0.00
2          C1-C2-C3-C4 -173°; C10-C11-C12-C13 -110°  1.24
3          C1-C2-C3-C4 -59°; C10-C11-C12-C13 41°     1.33
4          C1-C2-C3-C4 -177°; C10-C11-C12-C13 -85°   1.91
5          C1-C2-C3-C4 -169°; C10-C11-C12-C13 -167°  2.82

CC[C@@H]1[C@H]2N[C@@H](C)S[C@@H]2C[C@@H]1C(C)=O

conformer  shape                                    ΔE (kcal/mol)
1          C1-C2-C3-C4 -70°; C10-C11-C12-C13 136°   0.00
2          C1-C2-C3-C4 -179°; C10-C11-C12-C13 105°  0.27
3          C1-C2-C3-C4 -68°; C10-C11-C12-C13 -40°   1.10
4          C1-C2-C3-C4 -168°; C10-C11-C12-C13 -44°  1.29

O=C(CS)O/N=C/Cc1ccccc1

conformer  shape                                                                                     ΔE (kcal/mol)
1          O1-C2-C3-S4 -84°; C2-C3-S4-H17 60°; O1-C2-O5-N6 3°; C2-O5-N6-C7 180°; N6-C7-C8-C9 -116°   0.00
2          O1-C2-C3-S4 -36°; C2-C3-S4-H17 43°; O1-C2-O5-N6 -6°; C2-O5-N6-C7 166°; N6-C7-C8-C9 114°   0.11
3          O1-C2-C3-S4 102°; C2-C3-S4-H17 74°; O1-C2-O5-N6 177°; C2-O5-N6-C7 178°; N6-C7-C8-C9 116°  0.13
4          O1-C2-C3-S4 -32°; C2-C3-S4-H17 38°; O1-C2-O5-N6 -5°; C2-O5-N6-C7 173°; N6-C7-C8-C9 118°   0.17
5          O1-C2-C3-S4 35°; C2-C3-S4-H17 -42°; O1-C2-O5-N6 1°; C2-O5-N6-C7 176°; N6-C7-C8-C9 113°    0.20

O=C(CS)O/N=C\Cc1ccccc1

conformer  shape                                                                                     ΔE (kcal/mol)
1          O1-C2-C3-S4 101°; C2-C3-S4-H17 76°; O1-C2-O5-N6 178°; C2-O5-N6-C7 180°; N6-C7-C8-C9 -99°  0.00
2          O1-C2-C3-S4 103°; C2-C3-S4-H17 76°; O1-C2-O5-N6 177°; C2-O5-N6-C7 180°; N6-C7-C8-C9 97°   0.20
3          O1-C2-C3-S4 103°; C2-C3-S4-H17 66°; O1-C2-O5-N6 -5°; C2-O5-N6-C7 -173°; N6-C7-C8-C9 63°   0.22
4          O1-C2-C3-S4 102°; C2-C3-S4-H17 75°; O1-C2-O5-N6 176°; C2-O5-N6-C7 -175°; N6-C7-C8-C9 88°  0.24

CS[C@@H]1[C@@H](C)CC[C@@]2(B(O)O)CCC[C@@H]12

conformer  shape                                                                                                                                                                                 ΔE (kcal/mol)
1          C1-S2-C3-C4 54°; C7-C8-B9-O10 118°; C8-B9-O10-H28 1°; C8-B9-O11-H29 180°; S2 on C3 equatorial; C5 on C4 equatorial; B9 on C8 equatorial; C12 on C8 axial; C14 on C15 equatorial       0.00
2          C1-S2-C3-C4 -100°; C7-C8-B9-O10 -59°; C8-B9-O10-H28 -180°; C8-B9-O11-H29 1°; S2 on C3 equatorial; C5 on C4 equatorial; B9 on C8 equatorial; C12 on C8 axial; C14 on C15 equatorial    0.66
3          C1-S2-C3-C4 -173°; C7-C8-B9-O10 12°; C8-B9-O10-H28 -7°; C8-B9-O11-H29 -177°; S2 on C3 axial; C5 on C4 axial; B9 on C8 axial; C12 on C8 equatorial; C14 on C15 axial                   1.09
4          C1-S2-C3-C4 -77°; C7-C8-B9-O10 35°; C8-B9-O10-H28 176°; C8-B9-O11-H29 15°; S2 on C3 axial; C5 on C4 axial; B9 on C8 axial; C12 on C8 equatorial; C14 on C15 axial                     2.13
5          C1-S2-C3-C4 -100°; C7-C8-B9-O10 113°; C8-B9-O10-H28 -179°; C8-B9-O11-H29 179°; S2 on C3 equatorial; C5 on C4 equatorial; B9 on C8 equatorial; C12 on C8 axial; C14 on C15 equatorial  3.23